Bond strengths (calculated, gas phase, 298.15 K, ±0.5 kcal/mol)

C=C=CCC=O:

{"bond": "C-H", "radicals_formed": "[CH]=C=CCC=O + hydrogen atom ([H])", "bond_dissociation_enthalpy_kcal_per_mol": 89.6}
{"bond": "C-H", "radicals_formed": "C=C=CC[C]=O + hydrogen atom ([H])", "bond_dissociation_enthalpy_kcal_per_mol": 89.0}
{"bond": "C-H", "radicals_formed": "C=C=[C]CC=O + hydrogen atom ([H])", "bond_dissociation_enthalpy_kcal_per_mol": 89.0}
{"bond": "C-H", "radicals_formed": "C=C=C[CH]C=O + hydrogen atom ([H])", "bond_dissociation_enthalpy_kcal_per_mol": 80.2}
{"bond": "C-C", "radicals_formed": "[CH]=C=C + [CH2]C=O", "bond_dissociation_enthalpy_kcal_per_mol": 72.0}
{"bond": "C-C", "radicals_formed": "[CH2]C=C=C + formyl radical ([CH]=O)", "bond_dissociation_enthalpy_kcal_per_mol": 70.1}

CC(=O)COC(=O)c1cccc(F)c1:

{"bond": "C-F", "radicals_formed": "CC(=O)COC(=O)c1c[c]ccc1 + fluorine atom ([F])", "bond_dissociation_enthalpy_kcal_per_mol": 126.3}
{"bond": "C-H", "radicals_formed": "CC(=O)COC(=O)c1[c]c(F)ccc1 + hydrogen atom ([H])", "bond_dissociation_enthalpy_kcal_per_mol": 116.4}
{"bond": "C-H", "radicals_formed": "CC(=O)COC(=O)c1cc[c]c(F)c1 + hydrogen atom ([H])", "bond_dissociation_enthalpy_kcal_per_mol": 115.3}
{"bond": "C-H", "radicals_formed": "CC(=O)COC(=O)c1[c]ccc(F)c1 + hydrogen atom ([H])", "bond_dissociation_enthalpy_kcal_per_mol": 114.8}
{"bond": "C-H", "radicals_formed": "CC(=O)COC(=O)c1c[c]cc(F)c1 + hydrogen atom ([H])", "bond_dissociation_enthalpy_kcal_per_mol": 113.3}
{"bond": "C-C", "radicals_formed": "CC(=O)CO[C]=O + Fc1c[c]ccc1", "bond_dissociation_enthalpy_kcal_per_mol": 108.7}
{"bond": "C-O", "radicals_formed": "CC(=O)C[O] + O=[C]c1cccc(F)c1", "bond_dissociation_enthalpy_kcal_per_mol": 99.6}
{"bond": "C-H", "radicals_formed": "[CH2]C(=O)COC(=O)c1cccc(F)c1 + hydrogen atom ([H])", "bond_dissociation_enthalpy_kcal_per_mol": 96.6}
{"bond": "C-H", "radicals_formed": "CC(=O)[CH]OC(=O)c1cccc(F)c1 + hydrogen atom ([H])", "bond_dissociation_enthalpy_kcal_per_mol": 89.6}
{"bond": "C-C", "radicals_formed": "methyl radical ([CH3]) + O=[C]COC(=O)c1cccc(F)c1", "bond_dissociation_enthalpy_kcal_per_mol": 85.6}
{"bond": "C-O", "radicals_formed": "[CH2]C(C)=O + [O]C(=O)c1cccc(F)c1", "bond_dissociation_enthalpy_kcal_per_mol": 82.4}
{"bond": "C-C", "radicals_formed": "acetyl radical (C[C]=O) + [CH2]OC(=O)c1cccc(F)c1", "bond_dissociation_enthalpy_kcal_per_mol": 81.3}

C=CC=CS(C)=O:

{"bond": "C-C", "radicals_formed": "vinyl radical ([CH]=C) + [CH]=CS(C)=O", "bond_dissociation_enthalpy_kcal_per_mol": 115.7}
{"bond": "C-H", "radicals_formed": "[CH]=CC=CS(C)=O + hydrogen atom ([H])", "bond_dissociation_enthalpy_kcal_per_mol": 112.2}
{"bond": "C-H", "radicals_formed": "C=CC=[C]S(C)=O + hydrogen atom ([H])", "bond_dissociation_enthalpy_kcal_per_mol": 109.1}
{"bond": "C-H", "radicals_formed": "C=[C]C=CS(C)=O + hydrogen atom ([H])", "bond_dissociation_enthalpy_kcal_per_mol": 102.6}
{"bond": "C-H", "radicals_formed": "C=C[C]=CS(C)=O + hydrogen atom ([H])", "bond_dissociation_enthalpy_kcal_per_mol": 102.6}
{"bond": "C-H", "radicals_formed": "[CH2]S(=O)C=CC=C + hydrogen atom ([H])", "bond_dissociation_enthalpy_kcal_per_mol": 102.3}
{"bond": "C-S", "radicals_formed": "[CH]=CC=C + C[S]=O", "bond_dissociation_enthalpy_kcal_per_mol": 65.5}
{"bond": "C-S", "radicals_formed": "C=CC=C[S]=O + methyl radical ([CH3])", "bond_dissociation_enthalpy_kcal_per_mol": 49.5}

C#CCC=CCSC:

{"bond": "C-H", "radicals_formed": "[C]#CCC=CCSC + hydrogen atom ([H])", "bond_dissociation_enthalpy_kcal_per_mol": 133.5}
{"bond": "C-H", "radicals_formed": "C#CC[C]=CCSC + hydrogen atom ([H])", "bond_dissociation_enthalpy_kcal_per_mol": 110.0}
{"bond": "C-C", "radicals_formed": "[C]#C + [CH2]C=CCSC", "bond_dissociation_enthalpy_kcal_per_mol": 109.7}
{"bond": "C-H", "radicals_formed": "C#CCC=[C]CSC + hydrogen atom ([H])", "bond_dissociation_enthalpy_kcal_per_mol": 108.9}
{"bond": "C-C", "radicals_formed": "[CH]=CCC#C + [CH2]SC", "bond_dissociation_enthalpy_kcal_per_mol": 95.2}
{"bond": "C-H", "radicals_formed": "C#CCC=CCS[CH2] + hydrogen atom ([H])", "bond_dissociation_enthalpy_kcal_per_mol": 94.0}
{"bond": "C-C", "radicals_formed": "C#C[CH2] + [CH]=CCSC", "bond_dissociation_enthalpy_kcal_per_mol": 89.9}
{"bond": "C-H", "radicals_formed": "C#CCC=C[CH]SC + hydrogen atom ([H])", "bond_dissociation_enthalpy_kcal_per_mol": 82.2}
{"bond": "C-H", "radicals_formed": "C#C[CH]C=CCSC + hydrogen atom ([H])", "bond_dissociation_enthalpy_kcal_per_mol": 78.4}
{"bond": "C-S", "radicals_formed": "C#CCC=CC[S] + methyl radical ([CH3])", "bond_dissociation_enthalpy_kcal_per_mol": 74.8}
{"bond": "C-S", "radicals_formed": "C#CCC=C[CH2] + C[S]", "bond_dissociation_enthalpy_kcal_per_mol": 59.6}

CC(=O)OCC(=O)C(=O)C[SiH3]:

{"bond": "C-O", "radicals_formed": "acetyl radical (C[C]=O) + [O]CC(=O)C(=O)C[SiH3]", "bond_dissociation_enthalpy_kcal_per_mol": 101.8}
{"bond": "C-H", "radicals_formed": "[CH2]C(=O)OCC(=O)C(=O)C[SiH3] + hydrogen atom ([H])", "bond_dissociation_enthalpy_kcal_per_mol": 98.9}
{"bond": "C-C", "radicals_formed": "methyl radical ([CH3]) + O=[C]OCC(=O)C(=O)C[SiH3]", "bond_dissociation_enthalpy_kcal_per_mol": 96.4}
{"bond": "C-H", "radicals_formed": "CC(=O)OCC(=O)C(=O)[CH][SiH3] + hydrogen atom ([H])", "bond_dissociation_enthalpy_kcal_per_mol": 95.5}
{"bond": "Si-H", "radicals_formed": "CC(=O)OCC(=O)C(=O)C[SiH2] + hydrogen atom ([H])", "bond_dissociation_enthalpy_kcal_per_mol": 92.0}
{"bond": "C-H", "radicals_formed": "CC(=O)O[CH]C(=O)C(=O)C[SiH3] + hydrogen atom ([H])", "bond_dissociation_enthalpy_kcal_per_mol": 88.6}
{"bond": "C-C", "radicals_formed": "CC(=O)OCC(=O)[C]=O + [CH2][SiH3]", "bond_dissociation_enthalpy_kcal_per_mol": 84.8}
{"bond": "C-C", "radicals_formed": "[CH2]OC(C)=O + O=[C]C(=O)C[SiH3]", "bond_dissociation_enthalpy_kcal_per_mol": 82.0}
{"bond": "C-Si", "radicals_formed": "[CH2]C(=O)C(=O)COC(C)=O + [SiH3]", "bond_dissociation_enthalpy_kcal_per_mol": 81.3}
{"bond": "C-O", "radicals_formed": "CC([O])=O + [CH2]C(=O)C(=O)C[SiH3]", "bond_dissociation_enthalpy_kcal_per_mol": 79.9}
{"bond": "C-C", "radicals_formed": "CC(=O)OC[C]=O + O=[C]C[SiH3]", "bond_dissociation_enthalpy_kcal_per_mol": 74.5}

CC(C)(C)CC(=O)OP(=O)(O)O:

{"bond": "O-P", "radicals_formed": "CC(C)(C)CC(=O)O[P](=O)O + hydroxyl radical ([OH])", "bond_dissociation_enthalpy_kcal_per_mol": 123.4}
{"bond": "O-H", "radicals_formed": "CC(C)(C)CC(=O)OP([O])(=O)O + hydrogen atom ([H])", "bond_dissociation_enthalpy_kcal_per_mol": 115.8}
{"bond": "O-P", "radicals_formed": "CC(C)(C)CC([O])=O + O=[P](O)O", "bond_dissociation_enthalpy_kcal_per_mol": 109.9}
{"bond": "C-H", "radicals_formed": "[CH2]C(C)(C)CC(=O)OP(=O)(O)O + hydrogen atom ([H])", "bond_dissociation_enthalpy_kcal_per_mol": 102.5}
{"bond": "C-O", "radicals_formed": "CC(C)(C)C[C]=O + [O]P(=O)(O)O", "bond_dissociation_enthalpy_kcal_per_mol": 101.1}
{"bond": "C-C", "radicals_formed": "[CH2]C(C)(C)C + O=[C]OP(=O)(O)O", "bond_dissociation_enthalpy_kcal_per_mol": 96.6}
{"bond": "C-H", "radicals_formed": "CC(C)(C)[CH]C(=O)OP(=O)(O)O + hydrogen atom ([H])", "bond_dissociation_enthalpy_kcal_per_mol": 93.9}
{"bond": "C-C", "radicals_formed": "methyl radical ([CH3]) + C[C](C)CC(=O)OP(=O)(O)O", "bond_dissociation_enthalpy_kcal_per_mol": 86.7}
{"bond": "C-C", "radicals_formed": "tert-butyl radical (C[C](C)C) + [CH2]C(=O)OP(=O)(O)O", "bond_dissociation_enthalpy_kcal_per_mol": 83.0}